## Acidities, calculated (gas phase, 298.15 K, machine-learned potential, ±1.9 kJ/mol)

### CCC(O)CC(=O)OC

{"ion_formed": "CCC(O)[CH-]C(=O)OC", "atom": "C", "deprotonation_enthalpy_kj_per_mol": 1522}
{"ion_formed": "CCC([O-])CC(=O)OC", "atom": "O", "deprotonation_enthalpy_kj_per_mol": 1545}

### CCC(O)CC(N)=O

{"ion_formed": "CCC(O)CC([NH-])=O", "atom": "N", "deprotonation_enthalpy_kj_per_mol": 1469}
{"ion_formed": "CCC([O-])CC(N)=O", "atom": "O", "deprotonation_enthalpy_kj_per_mol": 1484}
{"ion_formed": "CCC(O)[CH-]C(N)=O", "atom": "C", "deprotonation_enthalpy_kj_per_mol": 1534}

### CCC(O)CC1CC1

{"ion_formed": "CCC([O-])CC1CC1", "atom": "O", "deprotonation_enthalpy_kj_per_mol": 1566}

### CCC(O)CCO

{"ion_formed": "CCC([O-])CCO", "atom": "O", "deprotonation_enthalpy_kj_per_mol": 1497}
{"ion_formed": "CCC(O)CC[O-]", "atom": "O", "deprotonation_enthalpy_kj_per_mol": 1511}

### CCC(O)CN=[N+]=[N-]

{"ion_formed": "CCC([O-])CN=[N+]=[N-]", "atom": "O", "deprotonation_enthalpy_kj_per_mol": 1524}

### CCC(O)COC

{"ion_formed": "CCC([O-])COC", "atom": "O", "deprotonation_enthalpy_kj_per_mol": 1565}

### CCC(O)COC(C)=O

{"ion_formed": "[CH2-]C(=O)OCC(O)CC", "atom": "C", "deprotonation_enthalpy_kj_per_mol": 1510}
{"ion_formed": "CCC([O-])COC(C)=O", "atom": "O", "deprotonation_enthalpy_kj_per_mol": 1542}

### CCC(O)CP(=O)(O)O

{"ion_formed": "CCC(O)CP(=O)([O-])O", "atom": "O", "deprotonation_enthalpy_kj_per_mol": 1357}